Torsional energies of O=C(C1CCC1)[C@@H]1CO1 (calculated, gas phase, the rest relaxed at each angle, atoms numbered as in the SMILES, hydrogens last, ±0.4 kJ/mol)

| O1-C2-C7-C8 angle (degrees) | relative energy (kJ/mol) |
| --- | --- |
| 0 | 10 |
| 30 | 7 |
| 60 | 9 |
| 90 | 17 |
| 120 | 27 |
| 150 | 21 |
| 180 | 8 |
| 210 | 1 |
| 240 | 2 |
| 270 | 7 |
| 300 | 14 |
| 330 | 13 |